Reaction enthalpies from bond strengths (computed, isolated molecules, 298.15 K, bond dissociation enthalpies in kcal/mol, ±0.5 kcal/mol)

C=CCCC(=O)NC + O (water) → C=CO (vinyl alcohol) + CCC(=O)NC: ΔH 8.2 kcal/mol
  broken: C-C in C=CCCC(=O)NC 100.5, O-H in O (water) 118.6
  formed: C-O in C=CO (vinyl alcohol) 109.7, C-H in CCC(=O)NC 101.2

C=CCCC(=O)NCOC(C)=O + Br (hydrogen bromide) → CC(=O)Br + C=CCCC(=O)NCO: ΔH 11.7 kcal/mol
  broken: C-O in C=CCCC(=O)NCOC(C)=O 101.0, Br-H in Br (hydrogen bromide) 87.2
  formed: C-Br in CC(=O)Br 69.3, O-H in C=CCCC(=O)NCO 107.2

C=CCNC(=O)CC(C)=O + S (hydrogen sulfide) → CC(=O)CC(=O)S + C=CCN: ΔH 15.8 kcal/mol
  broken: C-N in C=CCNC(=O)CC(C)=O 99.4, S-H in S (hydrogen sulfide) 90.9
  formed: C-S in CC(=O)CC(=O)S 74.1, N-H in C=CCN 100.4

C=CCNC(=O)CC=O + Br (hydrogen bromide) → O=CCC(=O)Br + C=CCN: ΔH 18.0 kcal/mol
  broken: C-N in C=CCNC(=O)CC=O 99.4, Br-H in Br (hydrogen bromide) 87.2
  formed: C-Br in O=CCC(=O)Br 68.2, N-H in C=CCN 100.4

C=CCNC(=O)CCl + C (methane) → C=CCNC(C)=O + CCl (chloromethane): ΔH 3.1 kcal/mol
  broken: C-C in C=CCNC(=O)CCl 85.7, C-H in C (methane) 104.7
  formed: C-C in C=CCNC(C)=O 88.2, C-H in CCl (chloromethane) 99.1